## Bonds broken and formed, calculated (gas phase, 298.15 K, bond dissociation enthalpies in kJ/mol, ±2 kJ/mol)

COc1ccno1 + BrBr → Br + COc1cc(Br)no1: ΔH -34 kJ/mol
  broken: H-C in COc1ccno1 485, Br-Br in BrBr 192
  formed: H-Br in Br 365, C-Br in COc1cc(Br)no1 346